Computed conformers (gas phase, atoms numbered as in the SMILES, hydrogens last, ±0.1 kcal/mol):

**CC(C)[C@H]1CC[C@@H](N(C)CC(=O)c2nnon2)C[C@H]2COCC[C@@H]21**

| conformer | shape | energy above the lowest (kcal/mol) |
| --- | --- | --- |
| 1 | C1-C2-C4-C5 76°; C6-C7-N8-C9 -172°; C7-N8-C10-C11 74°; N8-C10-C11-O12 22°; C10-C11-C13-N14 -172°; C18 on C19 equatorial; C4 on C24 equatorial | 0.00 |
| 2 | C1-C2-C4-C5 75°; C6-C7-N8-C9 -58°; C7-N8-C10-C11 -162°; N8-C10-C11-O12 2°; C10-C11-C13-N14 178°; C18 on C19 equatorial; C4 on C24 equatorial | 0.61 |
| 3 | C1-C2-C4-C5 73°; C6-C7-N8-C9 -161°; C7-N8-C10-C11 67°; N8-C10-C11-O12 -114°; C10-C11-C13-N14 -155°; C18 on C19 equatorial; C4 on C24 equatorial | 1.55 |
| 4 | C1-C2-C4-C5 76°; C6-C7-N8-C9 -68°; C7-N8-C10-C11 -91°; N8-C10-C11-O12 -13°; C10-C11-C13-N14 -1°; C18 on C19 equatorial; C4 on C24 equatorial | 2.13 |
| 5 | C1-C2-C4-C5 66°; C6-C7-N8-C9 -169°; C7-N8-C10-C11 89°; N8-C10-C11-O12 -132°; C10-C11-C13-N14 -159° | 4.67 |

**CC(=O)N[C@H](O)/C=C/S**

| conformer | shape | energy above the lowest (kcal/mol) |
| --- | --- | --- |
| 1 | C1-C2-N4-C5 175°; C2-N4-C5-O6 -60°; N4-C5-O6-H15 64°; N4-C5-C7-C8 121°; C7-C8-S9-H18 -1°; hydrogen bond O6-H···O3 2.20 Å | 0.00 |
| 2 | C1-C2-N4-C5 176°; C2-N4-C5-O6 -60°; N4-C5-O6-H15 64°; N4-C5-C7-C8 121°; C7-C8-S9-H18 178°; hydrogen bond O6-H···O3 2.18 Å | 0.11 |
| 3 | C1-C2-N4-C5 178°; C2-N4-C5-O6 -58°; N4-C5-O6-H15 60°; N4-C5-C7-C8 -110°; C7-C8-S9-H18 1°; hydrogen bond O6-H···O3 2.09 Å | 0.98 |
| 4 | C1-C2-N4-C5 178°; C2-N4-C5-O6 -59°; N4-C5-O6-H15 60°; N4-C5-C7-C8 -110°; C7-C8-S9-H18 174°; hydrogen bond O6-H···O3 2.10 Å | 1.27 |
| 5 | C1-C2-N4-C5 172°; C2-N4-C5-O6 -63°; N4-C5-O6-H15 67°; N4-C5-C7-C8 -30°; C7-C8-S9-H18 178°; hydrogen bond O6-H···O3 2.30 Å | 1.84 |

18
CC(=O)N[C@H](O)/C=C/S conformer 1, 0.00 kcal/mol
C -0.5473 0.3291 3.0470
C 0.3098 0.5635 1.8322
O 1.2639 1.3274 1.8438
N -0.0203 -0.1327 0.7108
C 0.7042 0.1444 -0.5197
O 0.5558 1.4796 -0.9221
C 0.2084 -0.7741 -1.5919
C -0.3321 -0.3263 -2.7244
S -0.9461 -1.2836 -4.0507
H -0.9421 1.2845 3.3836
H -1.3671 -0.3600 2.8598
H 0.0822 -0.0695 3.8393
H -0.9336 -0.5470 0.6436
H 1.7568 -0.0565 -0.3051
H 0.9722 2.0007 -0.2255
H 0.3165 -1.8342 -1.3958
H -0.4171 0.7382 -2.8950
H -0.6640 -2.4835 -3.5298

18
CC(=O)N[C@H](O)/C=C/S conformer 2, 0.11 kcal/mol
C 2.2562 0.1090 2.2236
C 1.4569 -0.6315 1.1856
O 1.7954 -1.7275 0.7622
N 0.3160 -0.0327 0.7497
C -0.4334 -0.6683 -0.3229
O 0.3316 -0.7868 -1.4926
C -1.6688 0.1288 -0.5960
C -1.9277 0.6611 -1.7895
S -3.3866 1.5765 -2.1147
H 1.8892 1.1168 2.4021
H 3.2935 0.1455 1.9019
H 2.2140 -0.4543 3.1535
H 0.1862 0.9515 0.9064
H -0.6984 -1.6643 0.0404
H 1.0586 -1.3758 -1.2576
H -2.3547 0.2452 0.2348
H -1.2366 0.5238 -2.6076
H -3.0916 1.8831 -3.3793

18
CC(=O)N[C@H](O)/C=C/S conformer 3, 0.98 kcal/mol
C 0.4786 -2.6814 1.4673
C 0.6612 -1.1920 1.3499
O 1.3266 -0.5522 2.1546
N 0.0493 -0.5816 0.3068
C 0.1533 0.8652 0.1562
O -0.3332 1.5248 1.2951
C -0.6540 1.3075 -1.0186
C -0.0913 1.7489 -2.1431
S -0.9012 2.2983 -3.5912
H -0.0123 -2.8950 2.4139
H -0.1059 -3.1033 0.6531
H 1.4600 -3.1484 1.4880
H -0.5681 -1.0988 -0.2920
H 1.2103 1.1004 0.0093
H 0.2205 1.2131 2.0233
H -1.7308 1.2661 -0.8980
H 0.9871 1.8032 -2.2309
H -2.1501 2.1251 -3.1439

18
CC(=O)N[C@H](O)/C=C/S conformer 4, 1.27 kcal/mol
C 1.0171 1.2667 2.6793
C -0.0846 0.8767 1.7309
O -1.2507 1.2000 1.9187
N 0.2713 0.1395 0.6518
C -0.7533 -0.3016 -0.2866
O -1.7255 -1.0790 0.3608
C -0.1311 -1.1293 -1.3602
C -0.0273 -0.6993 -2.6172
S 0.7311 -1.6445 -3.8838
H 1.0170 2.3489 2.7840
H 1.9987 0.9348 2.3497
H 0.7995 0.8376 3.6547
H 1.2139 -0.1898 0.5504
H -1.2125 0.5955 -0.7097
H -2.1076 -0.4987 1.0322
H 0.2202 -2.1120 -1.0654
H -0.4058 0.2729 -2.9022
H 0.4297 -0.8184 -4.8875

**CC(=O)N[C@H](O)/C=C\S**

| conformer | shape | energy above the lowest (kcal/mol) |
| --- | --- | --- |
| 1 | C1-C2-N4-C5 175°; C2-N4-C5-O6 -59°; N4-C5-O6-H15 64°; N4-C5-C7-C8 -68°; C7-C8-S9-H18 8°; hydrogen bond O6-H···O3 2.19 Å | 0.00 |
| 2 | C1-C2-N4-C5 178°; C2-N4-C5-O6 -61°; N4-C5-O6-H15 63°; N4-C5-C7-C8 -66°; C7-C8-S9-H18 -164°; hydrogen bond O6-H···O3 2.18 Å | 0.15 |
| 3 | C1-C2-N4-C5 176°; C2-N4-C5-O6 -61°; N4-C5-O6-H15 63°; N4-C5-C7-C8 -68°; C7-C8-S9-H18 -166°; hydrogen bond O6-H···O3 2.18 Å | 0.17 |
| 4 | C1-C2-N4-C5 174°; C2-N4-C5-O6 -60°; N4-C5-O6-H15 65°; N4-C5-C7-C8 -68°; C7-C8-S9-H18 8°; hydrogen bond O6-H···O3 2.21 Å | 0.18 |

18
CC(=O)N[C@H](O)/C=C\S conformer 1, 0.00 kcal/mol
C 1.0956 1.8623 -1.7866
C 1.0974 1.1184 -0.4786
O 1.8653 1.3958 0.4313
N 0.1906 0.1127 -0.3483
C 0.2295 -0.7175 0.8476
O 1.4631 -1.3692 0.9920
C -0.8359 -1.7651 0.7846
C -2.1486 -1.5290 0.8515
S -2.9699 0.0083 1.0081
H 2.0416 1.6773 -2.2911
H 0.2756 1.5699 -2.4379
H 1.0323 2.9271 -1.5777
H -0.2863 -0.2372 -1.1611
H 0.0675 -0.0463 1.6967
H 2.1128 -0.6669 1.1150
H -0.4822 -2.7825 0.6935
H -2.8460 -2.3545 0.8190
H -1.9022 0.7964 0.8420

18
CC(=O)N[C@H](O)/C=C\S conformer 2, 0.15 kcal/mol
C -0.9579 0.7223 2.6116
C -0.8062 1.0321 1.1469
O -1.0569 2.1359 0.6831
N -0.3712 0.0222 0.3514
C -0.2525 0.2553 -1.0787
O -1.4867 0.5785 -1.6614
C 0.2729 -0.9696 -1.7573
C 1.5017 -1.4548 -1.5683
S 2.6525 -0.7421 -0.4471
H -0.3723 1.4440 3.1756
H -2.0020 0.8511 2.8878
H -0.6355 -0.2839 2.8675
H -0.3286 -0.9177 0.7033
H 0.4456 1.0899 -1.1981
H -1.7529 1.4085 -1.2477
H -0.4057 -1.4621 -2.4392
H 1.8315 -2.3412 -2.0888
H 3.7242 -1.3685 -0.9407

18
CC(=O)N[C@H](O)/C=C\S conformer 3, 0.17 kcal/mol
C 0.3136 -0.8096 -2.7492
C 0.9180 -0.4225 -1.4262
O 2.1140 -0.2072 -1.2874
N 0.0664 -0.3440 -0.3723
C 0.6008 -0.0611 0.9501
O 1.5101 -1.0434 1.3695
C -0.5109 -0.0033 1.9488
C -1.4387 0.9560 1.9726
S -1.4973 2.2570 0.7929
H 0.8151 -0.2528 -3.5347
H 0.4963 -1.8699 -2.9169
H -0.7573 -0.6247 -2.7894
H -0.8813 -0.6657 -0.4613
H 1.1052 0.9079 0.8802
H 2.2414 -0.9977 0.7419
H -0.5333 -0.7983 2.6807
H -2.2191 0.9519 2.7185
H -2.3433 3.0274 1.4822

18
CC(=O)N[C@H](O)/C=C\S conformer 4, 0.18 kcal/mol
C -1.9843 1.1843 -1.5784
C -0.9978 0.0792 -1.3087
O -0.7381 -0.7986 -2.1177
N -0.3839 0.1164 -0.0928
C 0.4881 -0.9840 0.2890
O -0.1921 -2.2116 0.3113
C 1.0480 -0.7505 1.6562
C 1.9141 0.2137 1.9779
S 2.6069 1.4421 0.9420
H -2.8020 1.1405 -0.8599
H -2.3793 1.0657 -2.5809
H -1.5032 2.1565 -1.4846
H -0.7623 0.6990 0.6348
H 1.2867 -1.0222 -0.4582
H -0.4580 -2.3773 -0.6007
H 0.7215 -1.4465 2.4163
H 2.2808 0.2899 2.9923
H 1.8551 1.2032 -0.1379

**CC(=O)c1nccc(-c2ccccc2)n1**

| conformer | shape | energy above the lowest (kcal/mol) |
| --- | --- | --- |
| 1 | C1-C2-C4-N5 3°; C7-C8-C9-C10 -17° | 0.00 |
| 2 | C1-C2-C4-N5 178°; C7-C8-C9-C10 158° | 0.55 |